**Computed deprotonation enthalpies (isolated molecules, 298.15 K, from a machine-learned potential, ±0.5 kcal/mol)**

**C#CC1CC(CO)CCC1Cc1ccccc1**

ion formed: atom; deprotonation enthalpy (kcal/mol)
- C#CC1CC(C[O-])CCC1Cc1ccccc1: O; 371.0
- [C-]#CC1CC(CO)CCC1Cc1ccccc1: C; 371.0

**COCC(O)(C#N)C=O**

- COCC([O-])(C#N)C=O: O; 342.7

**CN(C)c1ccc(C(=O)O)cn1**

- CN(C)c1ccc(C(=O)[O-])cn1: O; 341.0

**C#CCC(O)=CC(=O)CP(C)C**

- C#CCC([O-])=CC(=O)CP(C)C: O; 336.7
- C#CCC(O)=CC(=O)[CH-]P(C)C: C; 346.7
- [C-]#CCC(O)=CC(=O)CP(C)C: C; 366.7

**O=CCOc1cccc(-c2ccccc2)c1**

- O=C[CH-]Oc1cccc(-c2ccccc2)c1: C; 350.9

**C=CC(OC=CSC)C(N)=O**

- C=C[C-](OC=CSC)C(N)=O: C; 351.2
- C=CC(OC=CSC)C([NH-])=O: N; 354.7

**c1ccc(OCC2NCCC3CCCCNCC32)nc1**

- c1ccc(OCC2[N-]CCC3CCCCNCC32)nc1: N; 384.3
- c1ccc(OCC2NCCC3CCCC[N-]CC32)nc1: N; 386.9

**O=C(O)N1CCCCC1**

- O=C([O-])N1CCCCC1: O; 345.7